Calculated enthalpies of isomers (gas phase, 298.15 K)

C8H9BrClN5O6S (±0.014 eV):

| isomer | relative enthalpy (eV) |
| --- | --- |
| C[C@H](C(=O)c1nc(Cl)nn1C(=O)O[C@@H](Br)C(N)=O)S(N)(=O)=O | 0.005 |
| C[C@H](C(=O)c1nc(Cl)nn1C(=O)O[C@H](Br)C(N)=O)S(N)(=O)=O | 0.000 |

C10H19NO (±0.01 eV):

| isomer | relative enthalpy (eV) |
| --- | --- |
| CO[C@H]1CCC[C@@H]2CC[C@H](N)[C@H]21 | 0.251 |
| CO[C@H]1CCC[C@@H]2CC[C@@H](N)[C@H]21 | 0.078 |
| CO[C@H]1CCC[C@@H]2CC[C@@H](N)[C@@H]21 | 0.012 |
| CO[C@H]1CCC[C@H]2CC[C@H](N)[C@H]21 | 0.000 |

C16H28N2O2 (±0.013 eV):

| isomer | relative enthalpy (eV) |
| --- | --- |
| CC(=O)N1CC[C@H]2C[C@H](/C=N\O)CCC[C@H]2[C@H]1C(C)C | 0.244 |
| CC(=O)N1CC[C@H]2C[C@H](/C=N\O)CCC[C@@H]2[C@H]1C(C)C | 0.095 |
| CC(=O)N1CC[C@H]2C[C@H](/C=N/O)CCC[C@@H]2[C@H]1C(C)C | 0.063 |
| CC(=O)N1CC[C@H]2C[C@H](/C=N\O)CCC[C@H]2[C@@H]1C(C)C | 0.000 |

C16H23N7O (±0.04 eV):

| isomer | relative enthalpy (eV) |
| --- | --- |
| CC(C)[C@H]1CC[C@H](/N=N/c2cnncn2)[C@@H](CCc2cnno2)C1 | 3.307 |
| CCn1ncc(N(C)CO[C@H]2CCCC[C@@H]2C#Cn2cnnc2)n1 | 3.148 |
| OC[C@H](CNc1nc2c([nH]1)CCNC2)N1CNCc2cnccc21 | 0.118 |
| CC(C)(C)[C@H]1NCC[C@@H]1Nc1cnccc1C(=O)Nc1c[nH]nn1 | 0.000 |